Computed positions (Å) and forces (eV/Å, ±0.009), distorted molecules. Atoms in the order of the SMILES, hydrogens last

C=CCCS(=O)(=O)C=C:

Energy above the relaxed shape: 0.277 eV

atom x y z Fx Fy Fz
C1 2.739 1.156 -1.249 0.024 -1.315 1.079
C2 1.439 1.125 -1.542 -0.035 0.066 0.071
C3 0.439 0.165 -0.936 0.068 1.190 -0.175
C4 -0.645 0.968 -0.179 1.550 -1.379 1.224
S5 -1.844 -0.108 0.558 -1.610 -0.404 -2.661
O6 -2.279 -1.039 -0.484 0.635 0.786 1.211
O7 -2.827 0.717 1.189 -0.087 0.180 0.402
C8 -1.014 -0.975 1.770 1.302 -1.806 1.882
C9 -0.823 -2.332 1.666 -0.518 2.424 -0.499
H10 3.185 0.436 -0.515 -0.507 0.715 -0.768
H11 3.412 1.839 -1.706 0.342 0.489 -0.294
H12 1.053 1.865 -2.250 0.003 -0.284 0.150
H13 -0.037 -0.384 -1.729 -0.312 -0.303 -0.304
H14 0.942 -0.550 -0.297 0.067 -0.034 0.253
H15 -0.202 1.517 0.666 -0.130 0.066 -0.370
H16 -1.182 1.622 -0.812 -0.657 0.686 -0.618
H17 -0.715 -0.365 2.681 -0.392 -0.939 -1.296
H18 -1.143 -2.871 0.780 -0.027 0.206 0.108
H19 -0.344 -2.867 2.445 0.282 -0.343 0.603

COc1cc(Cl)n[nH]1:

Energy above the relaxed shape: 4.466 eV

atom x y z Fx Fy Fz
C1 1.817 -0.973 0.729 7.179 5.891 3.359
O2 1.618 0.465 0.302 -5.075 -4.391 -0.040
C3 0.179 0.210 0.015 3.963 9.913 -2.249
C4 -0.813 -0.618 -0.117 -2.588 12.656 -2.677
C5 -1.888 0.277 -0.612 -2.323 -4.555 0.243
Cl6 -3.499 -0.325 -0.889 0.391 0.057 0.047
N7 -1.597 1.473 -0.879 -1.085 0.591 -0.250
N8 -0.345 1.514 -0.580 5.167 2.219 1.810
H9 2.985 -0.763 1.180 -2.965 -1.867 -1.688
H10 1.263 -1.183 1.556 -1.686 -0.348 2.311
H11 1.585 -1.585 -0.009 -0.011 -2.845 -3.538
H12 -0.778 -1.472 0.042 -0.358 -13.777 2.522
H13 0.058 2.549 -0.529 -0.611 -3.545 0.149

COC[C@H]1N[C@H]1C(=O)O:

Energy above the relaxed shape: 4.699 eV

atom x y z Fx Fy Fz
C1 -0.767 2.595 -0.317 -1.242 -1.702 5.028
O2 -0.852 1.122 -0.461 -8.229 5.060 1.915
C3 0.222 0.592 -0.739 8.007 -4.272 -5.611
C4 0.180 -0.936 -1.124 -5.341 7.148 -5.590
N5 1.069 -1.896 -0.825 14.060 0.321 -3.013
C6 0.048 -1.829 -0.103 -11.076 -5.444 8.341
C7 0.096 -1.406 1.269 5.038 3.828 7.049
O8 1.112 -0.796 1.783 -2.439 -1.659 -2.843
O9 -0.815 -1.723 2.197 -2.562 -1.618 -1.916
H10 -1.798 2.893 0.140 1.853 -0.430 -1.264
H11 -0.016 2.769 0.574 -1.113 -0.122 -1.873
H12 -0.498 3.154 -1.165 0.321 0.195 -1.383
H13 0.707 1.057 -1.633 -0.187 -0.088 -0.307
H14 0.995 0.686 -0.087 2.212 0.356 2.975
H15 -0.484 -0.949 -2.095 1.348 -0.812 1.823
H16 2.026 -1.319 -0.302 -3.288 -2.494 -1.551
H17 -0.738 -2.700 -0.064 1.388 1.269 -0.744
H18 -0.778 -1.444 3.127 1.251 0.465 -1.039